Bond lengths and angles, calculated (gas phase, atoms numbered as in the SMILES, hydrogens last)

**O=C(CO/N=C/c1cnoc1)[C@H]1CCCC[C@@H]2CNCC[C@H]21**

bond: length (Å)
O1=C2: 1.209
C2-C3: 1.526
C3-O4: 1.411
O4-N5: 1.397
N5=C6: 1.276
C6-C7: 1.452
C7:C8: 1.422
C8:N9: 1.306
N9:O10: 1.394
O10:C11: 1.337
C2-C12: 1.520
C12-C13: 1.543
C13-C14: 1.526
C14-C15: 1.550
C15-C16: 1.531
C16-C17: 1.533
C17-C18: 1.526
C18-N19: 1.460
N19-C20: 1.459
C20-C21: 1.519
C21-C22: 1.530
C11:C7: 1.364
C22-C12: 1.550
C22-C17: 1.532
C3-H23: 1.091
C3-H24: 1.091
C6-H25: 1.086
C8-H26: 1.078
C11-H27: 1.082
C12-H28: 1.096
C13-H29: 1.092
C13-H30: 1.089
C14-H31: 1.091
C14-H32: 1.092
C15-H33: 1.092
C15-H34: 1.091
C16-H35: 1.089
C16-H36: 1.093
C17-H37: 1.094
C18-H38: 1.091
C18-H39: 1.103
N19-H40: 1.012
C20-H41: 1.090
C20-H42: 1.102
C21-H43: 1.094
C21-H44: 1.090
C22-H45: 1.096

angle: value (degrees)
O1-C2-C3: 119.9
O1-C2-C12: 122.2
C3-C2-C12: 117.8
C2-C3-O4: 111.8
C3-O4-N5: 106.0
O4-N5-C6: 111.9
N5-C6-C7: 118.8
C6-C7-C8: 127.8
C6-C7-C11: 129.1
C8-C7-C11: 103.0
C7-C8-N9: 112.3
C8-N9-O10: 105.3
N9-O10-C11: 109.4
O10-C11-C7: 110.0

**O=C(CO/N=C/c1nnns1)[C@H]1CCCCN1**

bond: length (Å)
O1=C2: 1.209
C2-C3: 1.522
C3-O4: 1.422
O4-N5: 1.381
N5=C6: 1.279
C6-C7: 1.451
C7:N8: 1.313
N8:N9: 1.355
N9:N10: 1.278
N10:S11: 1.679
C2-C12: 1.510
C12-C13: 1.543
C13-C14: 1.525
C14-C15: 1.524
C15-C16: 1.525
C16-N17: 1.457
S11:C7: 1.698
N17-C12: 1.446
C3-H18: 1.088
C3-H19: 1.089
C6-H20: 1.084
C12-H21: 1.093
C13-H22: 1.094
C13-H23: 1.092
C14-H24: 1.090
C14-H25: 1.094
C15-H26: 1.091
C15-H27: 1.094
C16-H28: 1.089
C16-H29: 1.095
N17-H30: 1.013

angle: value (degrees)
O1-C2-C3: 118.4
O1-C2-C12: 122.4
C3-C2-C12: 118.9
C2-C3-O4: 114.6
C3-O4-N5: 108.7
O4-N5-C6: 111.2
N5-C6-C7: 117.9
C6-C7-N8: 121.7
C6-C7-S11: 126.3
N8-C7-S11: 112.0
C7-N8-N9: 111.0
N8-N9-N10: 115.8
N9-N10-S11: 111.5
N10-S11-C7: 89.8

**O=C(COc1cnccn1)c1ccccc1**

bond: length (Å)
O1=C2: 1.210
C2-C3: 1.523
C3-O4: 1.411
O4-C5: 1.347
C5:C6: 1.406
C6:N7: 1.319
N7:C8: 1.345
C8:C9: 1.378
C9:N10: 1.344
C2-C11: 1.490
C11:C12: 1.396
C12:C13: 1.386
C13:C14: 1.393
C14:C15: 1.390
C15:C16: 1.390
N10:C5: 1.314
C16:C11: 1.396
C3-H17: 1.090
C3-H18: 1.089
C6-H19: 1.081
C8-H20: 1.080
C9-H21: 1.081
C12-H22: 1.080
C13-H23: 1.080
C14-H24: 1.081
C15-H25: 1.080
C16-H26: 1.081

angle: value (degrees)
O1-C2-C3: 120.5
O1-C2-C11: 122.0
C3-C2-C11: 117.5
C2-C3-O4: 111.5
C3-O4-C5: 115.8
O4-C5-C6: 116.8
O4-C5-N10: 120.4
C6-C5-N10: 122.8
C5-C6-N7: 121.1
C6-N7-C8: 116.6
N7-C8-C9: 121.6
C8-C9-N10: 122.2
C9-N10-C5: 115.7
C2-C11-C12: 118.1

**O=C(COc1cnsn1)OCCO**

bond: length (Å)
O1=C2: 1.201
C2-C3: 1.519
C3-O4: 1.418
O4-C5: 1.338
C5:C6: 1.426
C6:N7: 1.313
N7:S8: 1.630
S8:N9: 1.643
C2-O10: 1.334
O10-C11: 1.443
C11-C12: 1.516
C12-O13: 1.412
N9:C5: 1.314
C3-H14: 1.088
C3-H15: 1.087
C6-H16: 1.078
C11-H17: 1.089
C11-H18: 1.085
C12-H19: 1.091
C12-H20: 1.089
O13-H21: 0.963

angle: value (degrees)
O1-C2-C3: 124.3
O1-C2-O10: 125.7
C3-C2-O10: 110.0
C2-C3-O4: 110.7
C3-O4-C5: 114.6
O4-C5-C6: 121.5
O4-C5-N9: 124.1
C6-C5-N9: 114.4
C5-C6-N7: 112.9
C6-N7-S8: 107.7
N7-S8-N9: 98.5
S8-N9-C5: 106.4
C2-O10-C11: 115.8
O10-C11-C12: 109.7